# Enthalpies of isomers (computed, isolated molecules, 298.15 K)

## C8H14O2S (±0.9 kJ/mol)

isomer: enthalpy above the lowest of these (kJ/mol)
C=C(C)[C@@H]1CC[C@H]1S(C)(=O)=O: 0
C=C(C)[C@@H]1CC[C@@H]1S(C)(=O)=O: 11

## C10H14OSi (±0.9 kJ/mol)

COc1ccc(/C=C/C[SiH3])cc1: 0
COc1ccc(/C=C\C[SiH3])cc1: 5

## C13H19N (±1 kJ/mol)

CN(C)C/C=C/CCc1ccccc1: 0
CN(C)C/C=C\CCc1ccccc1: 4

## C8H9BrOS (±2 kJ/mol)

SC[C@@H](Br)Oc1ccccc1: 0
CSc1cccc(OCBr)c1: 19
CSCOc1cccc(Br)c1: 25
BrCSCOc1ccccc1: 28
Br[C@@H](C[C@@H]1CO1)c1cccs1: 106